## Enthalpies of homolysis (computed, isolated molecules, 298.15 K, machine-learned potential, ±0.5 kcal/mol)

### CS(=O)(=O)N1CCC(S)CC1=O

| bond | radicals formed | enthalpy of homolysis (kcal/mol) |
| --- | --- | --- |
| C-H | [CH2]S(=O)(=O)N1CCC(S)CC1=O + [H] | 104.2 |
| C-H | CS(=O)(=O)N1C[CH]C(S)CC1=O + [H] | 99.1 |
| C-H | CS(=O)(=O)N1[CH]CC(S)CC1=O + [H] | 93.9 |
| C-H | CS(=O)(=O)N1CC[C](S)CC1=O + [H] | 93.1 |
| C-H | CS(=O)(=O)N1CCC(S)[CH]C1=O + [H] | 92.2 |
| S-H | CS(=O)(=O)N1CCC([S])CC1=O + [H] | 88.1 |
| C-S | [CH3] + O=C1CC(S)CCN1[S](=O)=O | 76.7 |
| N-S | C[S](=O)=O + O=C1CC(S)CC[N]1 | 74.9 |
| C-S | CS(=O)(=O)N1CC[CH]CC1=O + [SH] | 72.4 |

### CSC1CCN(C(C)(C)C)C(=O)C1

| bond | radicals formed | enthalpy of homolysis (kcal/mol) |
| --- | --- | --- |
| C-H | [CH2]C(C)(C)N1CCC(SC)CC1=O + [H] | 101.4 |
| C-H | CSC1[CH]CN(C(C)(C)C)C(=O)C1 + [H] | 98.3 |
| C-H | [CH2]SC1CCN(C(C)(C)C)C(=O)C1 + [H] | 93.8 |
| C-H | CSC1[CH]C(=O)N(C(C)(C)C)CC1 + [H] | 93.2 |
| C-H | CS[C]1CCN(C(C)(C)C)C(=O)C1 + [H] | 92.4 |
| C-H | CSC1C[CH]N(C(C)(C)C)C(=O)C1 + [H] | 90.4 |
| C-N | CSC1CC[N]C(=O)C1 + C[C](C)C | 86.3 |
| C-C | CSC1CCN([C](C)C)C(=O)C1 + [CH3] | 82.6 |
| C-S | [CH3] + CC(C)(C)N1CCC([S])CC1=O | 74.2 |
| C-S | C[S] + CC(C)(C)N1CC[CH]CC1=O | 71.2 |

### CSC1CCN(C(F)(F)F)C(=O)C1

| bond | radicals formed | enthalpy of homolysis (kcal/mol) |
| --- | --- | --- |
| C-F | CSC1CCN([C](F)F)C(=O)C1 + [F] | 124.4 |
| C-H | CSC1[CH]CN(C(F)(F)F)C(=O)C1 + [H] | 99.4 |
| C-N | CSC1CC[N]C(=O)C1 + F[C](F)F | 98.9 |
| C-H | [CH2]SC1CCN(C(F)(F)F)C(=O)C1 + [H] | 94.0 |
| C-H | CSC1C[CH]N(C(F)(F)F)C(=O)C1 + [H] | 93.9 |
| C-H | CSC1[CH]C(=O)N(C(F)(F)F)CC1 + [H] | 92.7 |
| C-H | CS[C]1CCN(C(F)(F)F)C(=O)C1 + [H] | 92.3 |
| C-S | [CH3] + O=C1CC([S])CCN1C(F)(F)F | 74.7 |
| C-S | C[S] + O=C1C[CH]CCN1C(F)(F)F | 72.2 |

### CSC1CCN(C)C(=O)C1

| bond | radicals formed | enthalpy of homolysis (kcal/mol) |
| --- | --- | --- |
| C-H | CSC1[CH]CN(C)C(=O)C1 + [H] | 98.7 |
| C-H | [CH2]SC1CCN(C)C(=O)C1 + [H] | 93.8 |
| C-H | [CH2]N1CCC(SC)CC1=O + [H] | 93.7 |
| C-H | CSC1[CH]C(=O)N(C)CC1 + [H] | 93.3 |
| C-N | CSC1CC[N]C(=O)C1 + [CH3] | 92.3 |
| C-H | CS[C]1CCN(C)C(=O)C1 + [H] | 92.1 |
| C-H | CSC1C[CH]N(C)C(=O)C1 + [H] | 90.9 |
| C-S | [CH3] + CN1CCC([S])CC1=O | 74.3 |
| C-S | C[S] + CN1CC[CH]CC1=O | 72.2 |

### CSC1CCN(C2CC2)C(=O)C1

| bond | radicals formed | enthalpy of homolysis (kcal/mol) |
| --- | --- | --- |
| C-H | CSC1CCN(C2[CH]C2)C(=O)C1 + [H] | 109.2 |
| C-H | CSC1CCN([C]2CC2)C(=O)C1 + [H] | 102.0 |
| C-N | CSC1CC[N]C(=O)C1 + [CH]1CC1 | 101.3 |
| C-H | CSC1[CH]CN(C2CC2)C(=O)C1 + [H] | 98.9 |
| C-H | [CH2]SC1CCN(C2CC2)C(=O)C1 + [H] | 93.9 |
| C-H | CSC1[CH]C(=O)N(C2CC2)CC1 + [H] | 93.6 |
| C-H | CS[C]1CCN(C2CC2)C(=O)C1 + [H] | 92.2 |
| C-H | CSC1C[CH]N(C2CC2)C(=O)C1 + [H] | 91.4 |
| C-S | [CH3] + O=C1CC([S])CCN1C1CC1 | 74.3 |
| C-S | C[S] + O=C1C[CH]CCN1C1CC1 | 72.2 |

### CSC1CCN(C=O)C(=O)C1

| bond | radicals formed | enthalpy of homolysis (kcal/mol) |
| --- | --- | --- |
| C-N | CSC1CC[N]C(=O)C1 + [CH]=O | 99.5 |
| C-H | CSC1[CH]CN(C=O)C(=O)C1 + [H] | 98.5 |
| C-H | CSC1CCN([C]=O)C(=O)C1 + [H] | 97.3 |
| C-H | [CH2]SC1CCN(C=O)C(=O)C1 + [H] | 93.9 |
| C-H | CSC1C[CH]N(C=O)C(=O)C1 + [H] | 93.6 |
| C-H | CSC1[CH]C(=O)N(C=O)CC1 + [H] | 91.9 |
| C-H | CS[C]1CCN(C=O)C(=O)C1 + [H] | 91.8 |
| C-S | [CH3] + O=CN1CCC([S])CC1=O | 74.7 |
| C-S | C[S] + O=CN1CC[CH]CC1=O | 70.9 |

### CSC1CCN(CO)C(=O)C1

| bond | radicals formed | enthalpy of homolysis (kcal/mol) |
| --- | --- | --- |
| O-H | CSC1CCN(C[O])C(=O)C1 + [H] | 107.4 |
| C-H | CSC1[CH]CN(CO)C(=O)C1 + [H] | 100.6 |
| C-N | CSC1CC[N]C(=O)C1 + [CH2]O | 95.8 |
| C-H | [CH2]SC1CCN(CO)C(=O)C1 + [H] | 93.7 |
| C-H | CSC1[CH]C(=O)N(CO)CC1 + [H] | 93.3 |
| C-O | [CH2]N1CCC(SC)CC1=O + [OH] | 92.9 |
| C-H | CSC1CCN([CH]O)C(=O)C1 + [H] | 92.6 |
| C-H | CS[C]1CCN(CO)C(=O)C1 + [H] | 92.2 |
| C-H | CSC1C[CH]N(CO)C(=O)C1 + [H] | 91.5 |
| C-S | [CH3] + O=C1CC([S])CCN1CO | 74.4 |
| C-S | C[S] + O=C1C[CH]CCN1CO | 72.2 |

### CSC1CCN(Cc2ccccc2)C(=O)C1

| bond | radicals formed | enthalpy of homolysis (kcal/mol) |
| --- | --- | --- |
| C-H | CSC1CCN(Cc2cc[c]cc2)C(=O)C1 + [H] | 112.8 |
| C-H | CSC1CCN(Cc2c[c]ccc2)C(=O)C1 + [H] | 112.5 |
| C-H | CSC1CCN(Cc2[c]cccc2)C(=O)C1 + [H] | 112.4 |
| C-H | CSC1[CH]CN(Cc2ccccc2)C(=O)C1 + [H] | 99.3 |
| C-C | [CH2]N1CCC(SC)CC1=O + [c]1ccccc1 | 97.0 |
| C-H | CSC1[CH]C(=O)N(Cc2ccccc2)CC1 + [H] | 93.8 |
| C-H | [CH2]SC1CCN(Cc2ccccc2)C(=O)C1 + [H] | 93.6 |
| C-H | CS[C]1CCN(Cc2ccccc2)C(=O)C1 + [H] | 92.3 |
| C-H | CSC1C[CH]N(Cc2ccccc2)C(=O)C1 + [H] | 91.3 |
| C-H | CSC1CCN([CH]c2ccccc2)C(=O)C1 + [H] | 88.2 |
| C-N | CSC1CC[N]C(=O)C1 + [CH2]c1ccccc1 | 82.2 |
| C-S | [CH3] + O=C1CC([S])CCN1Cc1ccccc1 | 74.3 |
| C-S | C[S] + O=C1C[CH]CCN1Cc1ccccc1 | 72.3 |